Heats of reaction (computed, isolated molecules, 298.15 K, machine-learned potential, ±3 kJ/mol):

reaction,type,ΔH (kJ/mol),ΔG (kJ/mol)
CN(C)c1cncc(N)c1 + nitric acid (O[N+](=O)[O-]) → CN(C)c1cnc([N+](=O)[O-])c(N)c1 + water (O),nitration of the aromatic ring with nitric acid,-140.1,-134.3
CN(C)c1cncc(O)c1 + chlorine (ClCl) → CN(CCl)c1cncc(O)c1 + hydrogen chloride (Cl),chlorination of a saturated carbon,-136.6,-133.4